Conformers, computed (isolated molecules, atoms numbered as in the SMILES, hydrogens last, ±0.1 kcal/mol)

CCN(C(C)=O)[C@@H]1CCCC[C@@H]1NC(=O)c1nc[nH]n1

conformer	shape	ΔE (kcal/mol)
1	C1-C2-N3-C4 103°; C2-N3-C4-C5 0°; C2-N3-C7-C8 -126°; C11-C12-N13-C14 77°; C12-N13-C14-O15 -4°; N3 on C7 equatorial; N13 on C12 axial; hydrogen bond N13-H···O6 1.95 Å	0.00
2	C1-C2-N3-C4 108°; C2-N3-C4-C5 -1°; C2-N3-C7-C8 -124°; C11-C12-N13-C14 76°; C12-N13-C14-O15 -4°; N3 on C7 equatorial; N13 on C12 axial; hydrogen bond N13-H···O6 1.92 Å	0.53
3	C1-C2-N3-C4 95°; C2-N3-C4-C5 1°; C2-N3-C7-C8 -90°; C11-C12-N13-C14 154°; C12-N13-C14-O15 -8°; N3 on C7 axial; N13 on C12 equatorial	0.80
4	C1-C2-N3-C4 99°; C2-N3-C4-C5 -2°; C2-N3-C7-C8 -105°; C11-C12-N13-C14 146°; C12-N13-C14-O15 -5°	1.78
5	C1-C2-N3-C4 88°; C2-N3-C4-C5 177°; C2-N3-C7-C8 90°; C11-C12-N13-C14 83°; C12-N13-C14-O15 3°; N3 on C7 equatorial; N13 on C12 axial	2.64

CCN(C(C)=O)[C@@H]1CCCC[C@H]1NC(=O)c1nc[nH]n1

conformer	shape	ΔE (kcal/mol)
1	C1-C2-N3-C4 92°; C2-N3-C4-C5 -4°; C2-N3-C7-C8 51°; C11-C12-N13-C14 -147°; C12-N13-C14-O15 15°; N3 on C7 equatorial; N13 on C12 equatorial	0.00
2	C1-C2-N3-C4 95°; C2-N3-C4-C5 -9°; C2-N3-C7-C8 52°; C11-C12-N13-C14 -101°; C12-N13-C14-O15 3°; N3 on C7 equatorial; N13 on C12 equatorial	1.37
3	C1-C2-N3-C4 -79°; C2-N3-C4-C5 -175°; C2-N3-C7-C8 65°; C11-C12-N13-C14 68°; C12-N13-C14-O15 -4°; N3 on C7 equatorial; N13 on C12 equatorial; hydrogen bond N13-H···N17 2.22 Å	1.76
4	C1-C2-N3-C4 75°; C2-N3-C4-C5 -175°; C2-N3-C7-C8 64°; C11-C12-N13-C14 64°; C12-N13-C14-O15 -5°; N3 on C7 equatorial; N13 on C12 equatorial	1.77
5	C1-C2-N3-C4 86°; C2-N3-C4-C5 7°; C2-N3-C7-C8 84°; C11-C12-N13-C14 -112°; C12-N13-C14-O15 -1°; N3 on C7 equatorial; N13 on C12 equatorial	1.97